# Electron affinities of radicals, computed (gas phase, 298.15 K, from a machine-learned potential, ±0.6 kcal/mol)

radical: anion | electron affinity (kcal/mol)
- CC(C)c1ccc2c([O])c[nH]c2c1: CC(C)c1ccc2c([O-])c[nH]c2c1 | 35.5
- CC(C)c1ccc2c(c1)[N]C=C2O: CC(C)c1ccc2c(O)c[n-]c2c1 | 47.7